**Reaction thermochemistry (calculated, gas phase, 298.15 K, from a machine-learned potential, ±0.7 kcal/mol)**

reaction                                                    type                                heat of reaction (kcal/mol)
COc1ncc(C(F)(F)F)cn1 + ClCl -> FC(F)(F)c1cnc(OCCl)nc1 + Cl  chlorination of a saturated carbon  -28.3
COc1ncc(C(F)(F)F)cn1 + C -> COc1ncc(C)cn1 + FC(F)F          exchange of groups with methane     3.7
CC(C)C1CCN(O)CC1 + ClCl -> CC(CCl)C1CCN(O)CC1 + Cl          chlorination of a saturated carbon  -29.2
CC(C)C1CCN(O)CC1 + C -> CC + CCC1CCN(O)CC1                  exchange of groups with methane     3.3
COC1CN(CN)CCO1 + ClCl -> COC1CN(CN)CC(Cl)O1 + Cl            chlorination of a saturated carbon  -32.2
COC1CN(CN)CCO1 + ClCl -> COC1CN(CN)C(Cl)CO1 + Cl            chlorination of a saturated carbon  -34.9